# Geometry, calculated (gas phase, Å, at the energy minimum)

19
C5H8BrNO4
H -0.216 -2.424 0.312
H -1.830 -0.978 -0.882
C -0.630 0.779 -1.037
H 1.401 0.717 -1.841
O -1.843 -0.324 1.679
O 0.892 1.554 1.159
O -0.032 -1.175 2.690
O 2.729 1.118 0.096
H 0.785 2.339 -1.483
H 0.957 -1.139 0.385
C -0.113 -1.338 0.342
C -0.772 -0.868 1.615
Br -0.064 -1.632 -2.469
H -0.515 -0.851 3.461
H -1.121 1.254 -0.188
N 1.526 1.316 0.143
H -1.166 1.080 -1.937
C -0.774 -0.728 -0.880
C 0.785 1.299 -1.164

Structure: O=C(O)C[C@H](Br)CC[N+](=O)[O-]

20
C5H11BrO2Si
H -0.800 -0.609 1.139
O 2.384 -0.755 -2.561
H 0.997 0.671 -0.974
Si -2.213 1.927 1.963
H 2.781 -2.980 -2.830
H -2.179 3.262 2.591
C -0.588 0.189 0.423
H 0.213 1.581 1.864
H -0.284 -1.409 -1.716
H -2.493 0.912 2.999
C 0.699 -0.139 -0.312
Br 2.185 -0.282 0.959
H -0.370 2.336 0.395
H -1.389 0.163 -0.324
H 0.512 -2.292 -0.417
C 1.780 -1.637 -2.012
H -3.311 1.893 0.973
O 2.052 -2.942 -2.198
C -0.586 1.547 1.121
C 0.610 -1.438 -1.084

Structure: O=C(O)C[C@H](Br)CC[SiH3]

24
C8H13BrO2
C -0.511 0.733 -0.716
H 2.666 -0.408 2.422
C -1.856 1.433 -0.707
O -3.602 2.245 -2.068
H 1.062 -1.120 2.675
H 2.051 -3.206 1.706
C 0.016 0.407 0.666
H -1.797 2.396 -0.197
H -0.739 -0.105 1.263
H -2.605 0.850 -0.167
Br 0.355 2.064 1.673
C 1.285 -0.400 0.631
H 0.222 1.334 -1.255
C 1.859 -0.960 1.948
C 1.171 -1.858 0.115
C 2.203 -2.262 1.190
H 1.408 -2.048 -0.929
O -1.806 1.419 -3.119
H 2.052 0.142 0.076
H 0.186 -2.270 0.339
H -3.858 2.378 -2.989
C -2.378 1.679 -2.093
H -0.601 -0.211 -1.260
H 3.216 -2.232 0.793

Structure: O=C(O)CC[C@H](Br)C1CCC1

24
C8H13BrO2
H -1.477 2.054 0.373
H 0.836 1.278 1.232
H 2.090 0.852 0.083
H 0.496 1.156 -1.797
C 1.366 -1.436 1.365
C 0.578 -0.665 0.322
C -2.088 0.663 -1.244
O 1.677 -3.548 2.374
C 0.288 1.574 -0.812
C -1.187 1.690 -0.604
H -0.485 -0.736 0.546
H 1.215 -1.023 2.364
H -2.913 2.708 -1.551
H 2.440 -1.378 1.178
O 0.194 -3.438 0.699
H 0.717 -1.135 -0.654
H 1.384 -4.466 2.333
Br 1.069 3.382 -0.901
H -2.948 0.332 -0.683
C -2.064 2.074 -1.755
C 1.016 0.795 0.269
C 0.993 -2.891 1.412
H -1.622 -0.100 -1.851
H -1.574 2.259 -2.701

Structure: O=C(O)CCC[C@H](Br)C1CC1

23
C7H11BrO4
H -1.582 -1.520 -0.648
H -1.894 0.652 -3.221
C -2.128 -0.638 -0.318
O -1.973 1.615 -1.169
H -0.070 1.105 0.440
C 0.779 -0.808 0.729
Br 0.711 -2.296 2.003
C -2.007 0.429 -1.373
H 0.532 -1.261 -0.226
C 2.201 -0.284 0.684
O 1.686 0.668 -1.474
O -1.967 -0.095 -2.613
H 2.917 -1.102 0.602
H -2.297 0.694 1.347
H 0.015 0.608 2.127
O 3.548 1.316 -0.408
C -0.222 0.262 1.119
H 2.451 0.265 1.592
H -3.180 -0.929 -0.294
C -1.686 -0.159 1.057
H 3.626 1.830 -1.222
H -1.870 -0.955 1.779
C 2.411 0.604 -0.515

Structure: O=C(O)CCC[C@H](Br)CC(=O)O

20
C6H10BrClO2
C 1.607 2.547 -0.186
C -1.167 -0.189 0.008
H -0.874 -1.869 -1.341
C -1.184 -1.674 -0.313
H -1.384 -0.051 1.068
Cl 2.808 1.844 0.935
H -1.960 0.302 -0.556
H 1.955 2.359 -1.198
C 0.171 0.456 -0.322
O 0.206 -2.091 1.617
C -0.308 -2.484 0.603
H -2.191 -2.084 -0.220
H 0.392 0.348 -1.387
H 0.962 -0.050 0.236
H 0.380 -4.206 0.816
C 0.248 1.922 0.046
H 1.586 3.615 0.002
Br -1.005 2.967 -1.046
H -0.073 2.091 1.071
O -0.170 -3.752 0.165

Structure: O=C(O)CCC[C@H](Br)CCl